## Calculated bond lengths and angles (isolated molecules, atoms numbered as in the SMILES, hydrogens last)

### O=S(=O)(N[C@@]1(N[C@@H](Br)B(O)O)CCCCO1)[C@H]1CCS1

bond     length (Å)
O1=S2    1.429
S2=O3    1.429
S2-N4    1.647
N4-C5    1.460
C5-N6    1.455
N6-C7    1.359
C7-Br8   2.199
C7-B9    1.579
B9-O10   1.358
B9-O11   1.356
C5-C12   1.523
C12-C13  1.524
C13-C14  1.522
C14-C15  1.513
C15-O16  1.430
S2-C17   1.783
C17-C18  1.541
C18-C19  1.537
C19-S20  1.838
O16-C5   1.403
S20-C17  1.815

angle       value (degrees)
O1-S2-O3    120.7
O1-S2-N4    109.9
O1-S2-C17   108.5
O3-S2-N4    108.6
O3-S2-C17   105.6
N4-S2-C17   101.7
S2-N4-C5    123.3
N4-C5-N6    107.4
N4-C5-C12   111.6
N4-C5-O16   107.0
N6-C5-C12   108.3
N6-C5-O16   108.7
C12-C5-O16  113.6
C5-N6-C7    123.3

### O=S(=O)(N[C@@]1(N[C@H](Br)B(O)O)CCCCO1)[C@H]1CCS1

bond     length (Å)
O1=S2    1.427
S2=O3    1.432
S2-N4    1.632
N4-C5    1.460
C5-N6    1.465
N6-C7    1.377
C7-Br8   2.146
C7-B9    1.582
B9-O10   1.369
B9-O11   1.357
C5-C12   1.535
C12-C13  1.521
C13-C14  1.536
C14-C15  1.526
C15-O16  1.431
S2-C17   1.785
C17-C18  1.543
C18-C19  1.537
C19-S20  1.839
O16-C5   1.399
S20-C17  1.815

angle       value (degrees)
O1-S2-O3    120.0
O1-S2-N4    109.9
O1-S2-C17   105.7
O3-S2-N4    104.5
O3-S2-C17   108.7
N4-S2-C17   107.5
S2-N4-C5    124.7
N4-C5-N6    112.0
N4-C5-C12   108.1
N4-C5-O16   109.6
N6-C5-C12   114.1
N6-C5-O16   101.0
C12-C5-O16  112.0
C5-N6-C7    128.0